**Calculated bond lengths and angles of CCO[C@@H](O)[C@@H](CN)[C@]1([N+](=O)[O-])C[C@@]1(Cl)/N=N/c1ccccc1 (isolated molecules, atoms numbered as in the SMILES, hydrogens last)**

{"bond": "C1-C2", "length_angstrom": 1.508}
{"bond": "C2-O3", "length_angstrom": 1.423}
{"bond": "O3-C4", "length_angstrom": 1.401}
{"bond": "C4-O5", "length_angstrom": 1.395}
{"bond": "C4-C6", "length_angstrom": 1.534}
{"bond": "C6-C7", "length_angstrom": 1.529}
{"bond": "C7-N8", "length_angstrom": 1.469}
{"bond": "C6-C9", "length_angstrom": 1.514}
{"bond": "C9-N10", "length_angstrom": 1.493}
{"bond": "N10=O11", "length_angstrom": 1.218}
{"bond": "N10-O12", "length_angstrom": 1.221}
{"bond": "C9-C13", "length_angstrom": 1.491}
{"bond": "C13-C14", "length_angstrom": 1.513}
{"bond": "C14-Cl15", "length_angstrom": 1.745}
{"bond": "C14-N16", "length_angstrom": 1.427}
{"bond": "N16=N17", "length_angstrom": 1.242}
{"bond": "N17-C18", "length_angstrom": 1.425}
{"bond": "C18:C19", "length_angstrom": 1.390}
{"bond": "C19:C20", "length_angstrom": 1.390}
{"bond": "C20:C21", "length_angstrom": 1.390}
{"bond": "C21:C22", "length_angstrom": 1.394}
{"bond": "C22:C23", "length_angstrom": 1.387}
{"bond": "C14-C9", "length_angstrom": 1.513}
{"bond": "C23:C18", "length_angstrom": 1.395}

{"angle": "C1-C2-O3", "value_degrees": 107.8}
{"angle": "C2-O3-C4", "value_degrees": 113.1}
{"angle": "O3-C4-O5", "value_degrees": 112.3}
{"angle": "O3-C4-C6", "value_degrees": 106.4}
{"angle": "O5-C4-C6", "value_degrees": 111.7}
{"angle": "C4-C6-C7", "value_degrees": 112.0}
{"angle": "C4-C6-C9", "value_degrees": 112.7}
{"angle": "C7-C6-C9", "value_degrees": 111.1}
{"angle": "C6-C7-N8", "value_degrees": 109.4}
{"angle": "C6-C9-N10", "value_degrees": 113.7}
{"angle": "C6-C9-C13", "value_degrees": 119.6}
{"angle": "C6-C9-C14", "value_degrees": 122.2}
{"angle": "N10-C9-C13", "value_degrees": 116.2}
{"angle": "N10-C9-C14", "value_degrees": 114.7}